Reaction thermochemistry, computed (isolated molecules, 298.15 K, ±2 to 4 kJ/mol)

reaction	ΔH (kJ/mol)
NC(=O)CCC(N)=NO -> N#CCCC(N)=NO + O (water)	82
N#CCCC(N)NO -> N#CCCC(N)=NO + [H][H] (hydrogen)	31
N#CC(Cl)CC(N)=NO + Cl (hydrogen chloride) -> N#CCCC(N)=NO + ClCl (chlorine)	97
CC(N)=NO + CCC#N -> N#CCCC(N)=NO + C (methane)	-9
CCC=NC(Cl)c1ccccc1 + Cl (hydrogen chloride) -> CCC=NCc1ccccc1 + ClCl (chlorine)	127
C=NCc1ccccc1 + CCC (propane) -> CCC=NCc1ccccc1 + C (methane)	-36
ClCCC=NCc1ccccc1 + Cl (hydrogen chloride) -> CCC=NCc1ccccc1 + ClCl (chlorine)	120
CCCNCc1ccccc1 -> CCC=NCc1ccccc1 + [H][H] (hydrogen)	84
COCSC + Cc1ccnc(C(F)(F)B(O)O)n1 -> CSCOCc1ccnc(C(F)(F)B(O)O)n1 + C (methane)	-16
CSC(Cl)OCc1ccnc(C(F)(F)B(O)O)n1 + Cl (hydrogen chloride) -> CSCOCc1ccnc(C(F)(F)B(O)O)n1 + ClCl (chlorine)	122
CSCOCc1nc(C(F)(F)B(O)O)ncc1Cl + Cl (hydrogen chloride) -> CSCOCc1ccnc(C(F)(F)B(O)O)n1 + ClCl (chlorine)	105
CSCOCc1nc(C(F)(F)B(O)O)ncc1[N+](=O)[O-] + O (water) -> CSCOCc1ccnc(C(F)(F)B(O)O)n1 + O[N+](=O)[O-] (nitric acid)	91
CC(=O)OC(CN)C(=O)O + CN(C)CN -> CC(=O)OC(CN)C(=O)NCN(C)C + O (water)	-32
CC(=O)O (acetic acid) + CN(C)CNC(=O)C(O)CN -> CC(=O)OC(CN)C(=O)NCN(C)C + O (water)	5
CC(=O)OC(CN)C(=O)NCN(C)CCl + Cl (hydrogen chloride) -> CC(=O)OC(CN)C(=O)NCN(C)C + ClCl (chlorine)	147
CC(=O)OCC(=O)NCN(C)C + CCN (ethylamine) -> CC(=O)OC(CN)C(=O)NCN(C)C + C (methane)	-27